**Calculated enthalpies of homolysis (gas phase, 298.15 K, ±0.5 kcal/mol)**

NCC1CC(=O)NC1=O:

bond	radicals formed	enthalpy of homolysis (kcal/mol)
C-C	[CH2]N + O=C1[CH]CC(=O)N1	78.9
C-N	amino radical, [NH2] + [CH2]C1CC(=O)NC1=O	88.1
C-H	N[CH]C1CC(=O)NC1=O + hydrogen atom, [H]	91.4
C-H	NC[C]1CC(=O)NC1=O + hydrogen atom, [H]	93.0
C-H	NCC1[CH]C(=O)NC1=O + hydrogen atom, [H]	96.2
N-H	[NH]CC1CC(=O)NC1=O + hydrogen atom, [H]	100.7
N-H	NCC1CC(=O)[N]C1=O + hydrogen atom, [H]	122.1

O=C1CC(Br)C(=O)N1:

bond	radicals formed	enthalpy of homolysis (kcal/mol)
C-Br	O=C1[CH]CC(=O)N1 + bromine atom, [Br]	60.7
C-H	O=C1C[C](Br)C(=O)N1 + hydrogen atom, [H]	90.6
C-H	O=C1[CH]C(Br)C(=O)N1 + hydrogen atom, [H]	94.5
N-H	O=C1CC(Br)C(=O)[N]1 + hydrogen atom, [H]	123.1

O=C1CC(CO)C(=O)N1:

bond	radicals formed	enthalpy of homolysis (kcal/mol)
C-C	O=C1[CH]CC(=O)N1 + [CH2]O	82.9
C-H	O=C1C[C](CO)C(=O)N1 + hydrogen atom, [H]	93.0
C-H	O=C1CC([CH]O)C(=O)N1 + hydrogen atom, [H]	94.0
C-H	O=C1[CH]C(CO)C(=O)N1 + hydrogen atom, [H]	95.4
C-O	[CH2]C1CC(=O)NC1=O + hydroxyl radical, [OH]	96.3
O-H	[O]CC1CC(=O)NC1=O + hydrogen atom, [H]	106.8
N-H	O=C1CC(CO)C(=O)[N]1 + hydrogen atom, [H]	122.4

O=C1CC(Cl)C(=O)N1:

bond	radicals formed	enthalpy of homolysis (kcal/mol)
C-Cl	O=C1[CH]CC(=O)N1 + chlorine atom, [Cl]	74.1
C-H	O=C1C[C](Cl)C(=O)N1 + hydrogen atom, [H]	89.3
C-H	O=C1[CH]C(Cl)C(=O)N1 + hydrogen atom, [H]	95.8
N-H	O=C1CC(Cl)C(=O)[N]1 + hydrogen atom, [H]	123.2

O=C1CC(F)C(=O)N1:

bond	radicals formed	enthalpy of homolysis (kcal/mol)
C-H	O=C1C[C](F)C(=O)N1 + hydrogen atom, [H]	92.6
C-H	O=C1[CH]C(F)C(=O)N1 + hydrogen atom, [H]	97.4
C-F	O=C1[CH]CC(=O)N1 + fluorine atom, [F]	102.1
N-H	O=C1CC(F)C(=O)[N]1 + hydrogen atom, [H]	123.5

O=C1CCC(=O)N1:

bond	radicals formed	enthalpy of homolysis (kcal/mol)
C-H	O=C1[CH]CC(=O)N1 + hydrogen atom, [H]	95.0
N-H	O=C1CCC(=O)[N]1 + hydrogen atom, [H]	123.2

O=CC1CC(=O)NC1=O:

bond	radicals formed	enthalpy of homolysis (kcal/mol)
C-C	formyl radical, [CH]=O + O=C1[CH]CC(=O)N1	76.6
C-H	O=C[C]1CC(=O)NC1=O + hydrogen atom, [H]	88.4
C-H	O=[C]C1CC(=O)NC1=O + hydrogen atom, [H]	92.3
C-H	O=CC1[CH]C(=O)NC1=O + hydrogen atom, [H]	96.9
N-H	O=CC1CC(=O)[N]C1=O + hydrogen atom, [H]	122.9

C#CC1NC(=O)NC1=O:

bond	radicals formed	enthalpy of homolysis (kcal/mol)
C-H	C#C[C]1NC(=O)NC1=O + hydrogen atom, [H]	75.5
C-C	[C]#C + O=C1[CH]NC(=O)N1	105.7
N-H	C#CC1[N]C(=O)NC1=O + hydrogen atom, [H]	108.9
N-H	C#CC1NC(=O)[N]C1=O + hydrogen atom, [H]	120.0
C-H	[C]#CC1NC(=O)NC1=O + hydrogen atom, [H]	134.1